A distorted molecule, calculated forces (eV/Å, ±0.009) and positions (Å). Atoms in the order of the SMILES, hydrogens last

**[SiH3]OCc1ccncc1**

Energy above the relaxed shape: 0.80 eV

atom Fx Fy Fz x y z
Si1 -0.87 -0.64 -0.24 -0.72 1.52 -2.91
O2 0.75 1.28 -1.39 -0.13 0.96 -1.47
C3 0.72 -2.39 2.43 -0.67 -0.16 -0.92
C4 2.63 2.39 -0.26 0.01 -0.44 0.46
C5 -2.57 -0.42 -2.39 1.11 0.40 0.91
C6 1.10 1.45 -0.33 1.65 0.11 2.12
N7 -1.25 -2.28 2.66 1.28 -0.85 2.89
C8 2.91 -0.50 2.50 0.21 -1.63 2.54
C9 -4.56 -1.26 -3.53 -0.30 -1.48 1.33
H10 0.35 -0.14 0.02 -2.15 1.93 -2.74
H11 0.43 0.30 0.09 0.03 2.67 -3.38
H12 0.08 0.32 0.47 -0.69 0.45 -3.97
H13 -0.35 0.90 0.04 -0.52 -1.10 -1.50
H14 -0.87 -0.24 -0.19 -1.70 0.01 -0.67
H15 -0.25 -0.47 -0.02 1.45 1.27 0.36
H16 0.23 -0.23 0.33 2.45 0.77 2.45
H17 0.23 1.23 -0.79 -0.05 -2.48 3.23
H18 1.28 0.71 0.61 -1.17 -2.14 0.99